Reaction enthalpies from bond strengths, calculated (isolated molecules, 298.15 K, bond dissociation enthalpies in kJ/mol, machine-learned potential, ±2 kJ/mol)

N#Cc1cnc(O)nc1 + OO -> Oc1cnc(O)nc1 + N#CO: ΔH -182.8 kJ/mol
  broken: C-C in N#Cc1cnc(O)nc1 563.6, O-O in OO 209.5
  formed: C-O in Oc1cnc(O)nc1 464.0, C-O in N#CO 491.9

CC(N)C(=O)NCCl + Cl -> ClCl + CNC(=O)C(C)N: ΔH 126.0 kJ/mol
  broken: Cl-C in CC(N)C(=O)NCCl 326.6, Cl-H in Cl 431.1
  formed: Cl-Cl in ClCl 242.0, C-H in CNC(=O)C(C)N 389.7